# Reaction enthalpies from bond strengths, calculated (isolated molecules, 298.15 K, bond dissociation enthalpies in kcal/mol, ±0.6 kcal/mol)

COCC(O)C=CC=O + hydrogen fluoride, F → O=CC=CC(O)CF + methanol, CO: ΔH 5.6 kcal/mol
  broken: C-O in COCC(O)C=CC=O 87.6, F-H in hydrogen fluoride, F 136.3
  formed: C-F in O=CC=CC(O)CF 113.6, O-H in methanol, CO 104.7

C=CCSC=Cc1ccc(OC)cc1 + hydrogen bromide, Br → C=CCBr + COc1ccc(C=CS)cc1: ΔH 4.7 kcal/mol
  broken: C-S in C=CCSC=Cc1ccc(OC)cc1 49.3, Br-H in hydrogen bromide, Br 87.2
  formed: C-Br in C=CCBr 56.1, S-H in COc1ccc(C=CS)cc1 75.7

NC(=O)CCCCCC(=O)O + chlorine, ClCl → NC(=O)CCCCl + O=C(O)CCCl: ΔH -22.8 kcal/mol
  broken: C-C in NC(=O)CCCCCC(=O)O 89.8, Cl-Cl in chlorine, ClCl 57.8
  formed: C-Cl in NC(=O)CCCCl 86.4, C-Cl in O=C(O)CCCl 84.0